## Computed isomers of C15H22BrN3O4 (gas phase, 298.15 K, ±0.014 eV)

isomer: relative enthalpy (eV)
- CC(=O)[C@H](O)Cn1cnc(Br)c1OC[C@@]12CCCC[C@@H]1ONC2: 0.000
- CC(=O)[C@H](O)Cn1cnc(Br)c1OC[C@]12CCCC[C@@H]1ONC2: 0.029
- CC(=O)[C@H](O)Cn1cnc(Br)c1OC[C@]12CCCC[C@H]1ONC2: 0.032
- CC(=O)[C@H](O)Cn1cnc(Br)c1OC[C@@]12CCCC[C@H]1ONC2: 0.199